**Computed geometry (isolated molecules, Å, at the energy minimum)**

35
C13H18N2S2
C -4.049 -1.007 3.501
H 4.814 0.307 -0.435
C 3.255 1.801 -0.417
H -6.126 -0.896 2.911
H 1.544 1.599 -2.558
S -0.629 1.303 -1.811
H -0.901 0.593 0.484
H 1.404 2.927 -0.510
C -4.765 -0.430 1.321
H -0.861 -1.621 -1.610
C 0.975 -1.177 -0.559
C 3.725 0.351 -0.408
H -0.949 -1.851 0.142
H 3.416 -0.127 0.525
C -3.394 -0.317 1.029
S -2.955 0.154 -0.604
H 3.560 0.025 -2.520
N -2.439 -0.544 1.925
H 3.466 -1.454 -1.578
C -0.547 -1.214 -0.647
C 3.151 -0.408 -1.602
C -5.098 -0.787 2.600
H 3.641 2.335 0.452
C 1.731 1.889 -0.449
H 1.264 -0.803 0.426
H 3.658 2.302 -1.303
C 1.173 1.121 -1.645
C -1.148 0.173 -0.490
H 1.298 -0.770 -2.622
C 1.621 -0.346 -1.667
H -4.237 -1.290 4.527
H 1.360 -2.198 -0.625
N -2.772 -0.890 3.176
H 1.320 1.484 0.480
H -5.507 -0.236 0.559
SMILES: c1cnnc(S[C@H]2CC[C@@H]3CCCC[C@@H]3S2)c1

19
C5H8O5S
C -0.319 1.137 -0.846
C -0.862 -0.477 2.567
S 1.272 0.756 -1.587
O 1.434 1.682 -2.667
O -1.404 -1.550 2.327
O -0.580 -0.102 3.819
O 2.238 0.695 -0.533
H 0.016 1.399 1.855
H -0.877 -0.819 4.394
H 0.280 -0.851 -2.995
C -0.706 0.216 0.257
C -0.474 0.488 1.561
H -1.058 1.126 -1.644
H 2.034 -1.081 -2.741
H -1.488 -1.441 0.626
H -0.178 2.155 -0.488
H 0.878 -1.565 -1.463
C 1.082 -0.861 -2.263
O -1.286 -0.905 -0.177
SMILES: CS(=O)(=O)C/C(O)=C/C(=O)O